Conformers, calculated (gas phase, atoms numbered as in the SMILES, hydrogens last, ±0.1 kcal/mol)

**CC(=O)N[C@@H](C)C[N+](=O)[O-]**

conformer: shape | relative energy (kcal/mol)
1: C1-C2-N4-C5 171°; C2-N4-C5-C6 165°; N4-C5-C7-N8 -71°; C5-C7-N8-O9 -104° | 0.00
2: C1-C2-N4-C5 -173°; C2-N4-C5-C6 -65°; N4-C5-C7-N8 56°; C5-C7-N8-O9 53° | 1.09
3: C1-C2-N4-C5 171°; C2-N4-C5-C6 78°; N4-C5-C7-N8 59°; C5-C7-N8-O9 89°; hydrogen bond N4-H···O10 2.28 Å | 1.30
4: C1-C2-N4-C5 -179°; C2-N4-C5-C6 164°; N4-C5-C7-N8 -180°; C5-C7-N8-O9 121° | 1.37
5: C1-C2-N4-C5 177°; C2-N4-C5-C6 -65°; N4-C5-C7-N8 166°; C5-C7-N8-O9 -55° | 2.46

**CC(=O)NC[C@@H](C)C(F)(F)F**

1: C1-C2-N4-C5 174°; C2-N4-C5-C6 -75°; N4-C5-C6-C7 164°; C5-C6-C8-F9 -62° | 0.00
2: C1-C2-N4-C5 -180°; C2-N4-C5-C6 101°; N4-C5-C6-C7 -52°; C5-C6-C8-F9 177° | 0.12
3: C1-C2-N4-C5 -177°; C2-N4-C5-C6 100°; N4-C5-C6-C7 -52°; C5-C6-C8-F9 58° | 0.13
4: C1-C2-N4-C5 176°; C2-N4-C5-C6 -76°; N4-C5-C6-C7 162°; C5-C6-C8-F9 -64° | 0.18
5: C1-C2-N4-C5 179°; C2-N4-C5-C6 76°; N4-C5-C6-C7 60°; C5-C6-C8-F9 58° | 0.87

**CC(=O)NC[C@@H](C)C(N)=O**

1: C1-C2-N4-C5 175°; C2-N4-C5-C6 -77°; N4-C5-C6-C7 -178°; C5-C6-C8-N9 156°; C6-C8-N9-H21 177° | 0.00
2: C1-C2-N4-C5 -177°; C2-N4-C5-C6 -111°; N4-C5-C6-C7 -59°; C5-C6-C8-N9 17°; C6-C8-N9-H21 -178°; hydrogen bond N9-H···O3 1.93 Å | 0.20
3: C1-C2-N4-C5 -178°; C2-N4-C5-C6 103°; N4-C5-C6-C7 -58°; C5-C6-C8-N9 164°; C6-C8-N9-H21 176°; hydrogen bond N4-H···O10 2.25 Å | 0.30
4: C1-C2-N4-C5 -179°; C2-N4-C5-C6 73°; N4-C5-C6-C7 98°; C5-C6-C8-N9 70°; C6-C8-N9-H21 -7°; hydrogen bond N9-H···O3 2.09 Å | 0.30
5: C1-C2-N4-C5 176°; C2-N4-C5-C6 -58°; N4-C5-C6-C7 -165°; C5-C6-C8-N9 109°; C6-C8-N9-H21 -13° | 0.36

**CC(=O)NC[C@@H](C)C1CC1**

1: C1-C2-N4-C5 173°; C2-N4-C5-C6 -82°; N4-C5-C6-C7 174°; C5-C6-C8-C9 87° | 0.00
2: C1-C2-N4-C5 -177°; C2-N4-C5-C6 78°; N4-C5-C6-C7 64°; C5-C6-C8-C9 80° | 0.01
3: C1-C2-N4-C5 175°; C2-N4-C5-C6 -82°; N4-C5-C6-C7 175°; C5-C6-C8-C9 87° | 0.01
4: C1-C2-N4-C5 -179°; C2-N4-C5-C6 100°; N4-C5-C6-C7 -64°; C5-C6-C8-C9 78° | 0.44
5: C1-C2-N4-C5 179°; C2-N4-C5-C6 -102°; N4-C5-C6-C7 62°; C5-C6-C8-C9 153° | 0.47

**CC(=O)NC[C@@H](C)[N+](=O)[O-]**

1: C1-C2-N4-C5 176°; C2-N4-C5-C6 -77°; N4-C5-C6-C7 -179°; C5-C6-N8-O9 -27° | 0.00
2: C1-C2-N4-C5 179°; C2-N4-C5-C6 99°; N4-C5-C6-C7 -50°; C5-C6-N8-O9 164° | 0.45
3: C1-C2-N4-C5 -179°; C2-N4-C5-C6 98°; N4-C5-C6-C7 -50°; C5-C6-N8-O9 -18° | 0.46

**CC(=O)NC[C@@H](C)c1ccccc1**

1: C1-C2-N4-C5 173°; C2-N4-C5-C6 -79°; N4-C5-C6-C7 178°; C5-C6-C8-C9 -67° | 0.00
2: C1-C2-N4-C5 175°; C2-N4-C5-C6 -81°; N4-C5-C6-C7 177°; C5-C6-C8-C9 106° | 0.04
3: C1-C2-N4-C5 176°; C2-N4-C5-C6 -81°; N4-C5-C6-C7 177°; C5-C6-C8-C9 111° | 0.12
4: C1-C2-N4-C5 -178°; C2-N4-C5-C6 104°; N4-C5-C6-C7 -67°; C5-C6-C8-C9 79° | 0.61
5: C1-C2-N4-C5 -175°; C2-N4-C5-C6 102°; N4-C5-C6-C7 -66°; C5-C6-C8-C9 84° | 0.67